Dissociation curves, calculated (gas phase, molecules kept rigid in the shapes that they have in contact, zero with the same shapes far apart, from a machine-learned potential, ±0.004 eV):

CCO and N, H···N:

| distance (Å) | energy (eV) |
| --- | --- |
| 1.57 | -0.105 |
| 1.77 | -0.259 |
| 1.97 | -0.293 |
| 2.17 | -0.275 |
| 2.37 | -0.240 |
| 2.67 | -0.183 |
| 2.97 | -0.136 |
| 3.47 | -0.083 |
| 3.97 | -0.052 |
| 4.97 | -0.024 |
| 5.97 | -0.011 |
| 7.97 | -0.005 |

CCC(=S)CBr and CO, Br···H:

| distance (Å) | energy (eV) |
| --- | --- |
| 2.26 | -0.116 |
| 2.46 | -0.215 |
| 2.66 | -0.237 |
| 2.86 | -0.225 |
| 3.06 | -0.200 |
| 3.36 | -0.157 |
| 3.66 | -0.120 |
| 4.16 | -0.075 |
| 4.66 | -0.047 |
| 5.66 | -0.019 |
| 6.66 | -0.009 |
| 8.66 | -0.003 |

CN(C)C and OO, N···H:

| distance (Å) | energy (eV) |
| --- | --- |
| 1.39 | -0.126 |
| 1.59 | -0.418 |
| 1.79 | -0.480 |
| 1.99 | -0.446 |
| 2.19 | -0.381 |
| 2.49 | -0.280 |
| 2.79 | -0.198 |
| 3.29 | -0.111 |
| 3.79 | -0.065 |
| 4.79 | -0.025 |
| 5.79 | -0.011 |
| 7.79 | -0.004 |

CC(CO)CO and Fc1ccccc1, H···C:

| distance (Å) | energy (eV) |
| --- | --- |
| 2.07 | -0.081 |
| 2.27 | -0.181 |
| 2.47 | -0.204 |
| 2.67 | -0.192 |
| 2.87 | -0.167 |
| 3.17 | -0.127 |
| 3.47 | -0.094 |
| 3.97 | -0.057 |
| 4.47 | -0.035 |
| 5.47 | -0.015 |
| 6.47 | -0.008 |
| 8.47 | -0.003 |

COCN=C=S and CC(C)=O, S···C:

| distance (Å) | energy (eV) |
| --- | --- |
| 3.33 | -0.220 |
| 3.53 | -0.278 |
| 3.73 | -0.292 |
| 3.93 | -0.283 |
| 4.13 | -0.261 |
| 4.43 | -0.220 |
| 4.73 | -0.178 |
| 5.23 | -0.121 |
| 5.73 | -0.081 |
| 6.73 | -0.039 |
| 7.73 | -0.021 |
| 9.73 | -0.008 |

CC=O and CF, C···F:

| distance (Å) | energy (eV) |
| --- | --- |
| 2.45 | -0.066 |
| 2.65 | -0.142 |
| 2.85 | -0.158 |
| 3.05 | -0.149 |
| 3.25 | -0.131 |
| 3.55 | -0.103 |
| 3.85 | -0.079 |
| 4.35 | -0.051 |
| 4.85 | -0.035 |
| 5.85 | -0.018 |
| 6.85 | -0.011 |
| 8.85 | -0.005 |